Computed positions (Å) and forces (eV/Å, ±0.009), distorted molecules. Atoms in the order of the SMILES, hydrogens last

C=C[C@H](O)OC/C=C/C(=C)C:

Energy above the relaxed shape: 1.130 eV

| atom | x (Å) | y (Å) | z (Å) | Fx (eV/Å) | Fy (eV/Å) | Fz (eV/Å) |
| --- | --- | --- | --- | --- | --- | --- |
| C1 | 3.050 | -2.719 | 1.153 | 3.700 | -2.923 | 0.912 |
| C2 | 1.810 | -2.333 | 1.133 | -0.331 | -0.433 | 0.691 |
| C3 | 1.500 | -0.909 | 1.070 | -2.439 | 0.340 | -2.300 |
| O4 | 2.500 | -0.046 | 1.361 | 1.013 | 1.208 | -0.941 |
| O5 | 0.382 | -0.686 | 1.870 | 0.306 | -1.528 | 0.419 |
| C6 | -0.277 | 0.517 | 1.640 | -0.350 | 0.501 | 2.801 |
| C7 | -1.101 | 0.521 | 0.444 | 1.128 | 1.267 | -0.145 |
| C8 | -0.879 | 1.399 | -0.526 | -0.633 | 0.163 | -1.460 |
| C9 | -1.647 | 1.411 | -1.800 | 1.578 | 2.119 | 0.550 |
| C10 | -1.276 | 2.376 | -2.694 | -2.136 | -1.356 | -1.482 |
| C11 | -2.778 | 0.483 | -1.993 | 0.532 | -2.678 | 1.851 |
| H12 | 3.363 | -3.837 | 1.331 | -0.866 | 2.222 | -0.615 |
| H13 | 3.929 | -2.040 | 1.153 | -0.940 | -0.351 | -0.197 |
| H14 | 1.024 | -3.059 | 1.237 | -0.376 | 0.128 | -0.161 |
| H15 | 1.165 | -0.725 | -0.015 | 0.739 | 0.287 | 1.188 |
| H16 | 2.840 | -0.173 | 2.235 | 0.058 | -0.421 | 0.740 |
| H17 | 0.426 | 1.334 | 1.751 | 0.138 | 0.372 | -0.636 |
| H18 | -0.866 | 0.572 | 2.577 | -0.282 | 0.289 | -0.614 |
| H19 | -1.862 | -0.182 | 0.373 | -1.177 | -1.245 | -0.157 |
| H20 | -0.112 | 2.173 | -0.454 | -0.051 | -0.346 | 0.165 |
| H21 | -1.894 | 2.382 | -3.672 | 1.333 | 0.363 | 1.551 |
| H22 | -0.470 | 3.091 | -2.556 | -0.187 | -0.262 | 0.059 |
| H23 | -2.337 | -0.649 | -1.915 | -1.246 | 2.538 | -0.157 |
| H24 | -3.178 | 0.616 | -2.969 | -0.643 | -0.014 | -0.612 |
| H25 | -3.563 | 0.604 | -1.156 | 1.133 | -0.237 | -1.450 |

C[Si](C)(C)/C(O)=C\C(=O)C[SiH3]:

Energy above the relaxed shape: 0.231 eV

| atom | x (Å) | y (Å) | z (Å) | Fx (eV/Å) | Fy (eV/Å) | Fz (eV/Å) |
| --- | --- | --- | --- | --- | --- | --- |
| C1 | 1.050 | 0.352 | -3.083 | 2.674 | 2.777 | -0.645 |
| Si2 | 0.977 | 0.448 | -1.231 | -0.247 | -0.230 | 0.447 |
| C3 | 2.657 | -0.014 | -0.576 | 0.017 | 0.021 | -0.099 |
| C4 | 0.387 | 2.154 | -0.775 | 0.024 | 0.010 | -0.108 |
| C5 | -0.347 | -0.899 | -0.914 | -0.068 | -0.057 | 0.148 |
| O6 | -0.850 | -1.540 | -2.007 | -0.026 | -0.017 | 0.117 |
| C7 | -0.848 | -1.286 | 0.278 | -0.030 | -0.025 | 0.029 |
| C8 | -0.383 | -0.673 | 1.519 | -0.014 | -0.031 | -0.056 |
| O9 | 0.483 | 0.195 | 1.529 | 0.010 | 0.020 | 0.017 |
| C10 | -1.043 | -1.115 | 2.792 | -0.022 | 0.019 | -0.018 |
| Si11 | -2.640 | -0.160 | 3.088 | 0.004 | -0.009 | 0.003 |
| H12 | 1.854 | 1.180 | -3.411 | -1.524 | -1.560 | 0.763 |
| H13 | 1.484 | -0.527 | -3.505 | 0.038 | -0.880 | -0.280 |
| H14 | 0.191 | 0.684 | -3.620 | -0.864 | -0.040 | -0.368 |
| H15 | 3.401 | 0.678 | -0.974 | 0.001 | -0.007 | 0.010 |
| H16 | 2.932 | -1.017 | -0.906 | -0.003 | 0.002 | 0.006 |
| H17 | 2.693 | 0.019 | 0.509 | -0.023 | 0.009 | -0.007 |
| H18 | -0.601 | 2.342 | -1.200 | 0.000 | 0.000 | 0.003 |
| H19 | 0.336 | 2.293 | 0.300 | 0.010 | -0.021 | 0.012 |
| H20 | 1.070 | 2.895 | -1.194 | -0.005 | 0.006 | 0.008 |
| H21 | -0.433 | -1.186 | -2.796 | 0.021 | 0.020 | -0.014 |
| H22 | -1.608 | -2.057 | 0.319 | 0.003 | 0.002 | 0.014 |
| H23 | -1.286 | -2.177 | 2.758 | -0.002 | -0.014 | -0.001 |
| H24 | -0.369 | -0.920 | 3.624 | 0.020 | 0.002 | 0.026 |
| H25 | -3.217 | -0.573 | 4.382 | 0.003 | 0.004 | -0.009 |
| H26 | -2.356 | 1.286 | 3.111 | -0.002 | 0.000 | -0.001 |
| H27 | -3.607 | -0.453 | 2.013 | 0.001 | 0.002 | 0.003 |